Isomers, computed (isolated molecules, 298.15 K)

C7H10O5S (±1 kJ/mol)

| isomer | ΔH relative to the lowest isomer listed (kJ/mol) |
| --- | --- |
| CC(=O)O/C(O)=C\C(=O)C[S@](C)=O | 26.5 |
| CC(=O)O/C(O)=C/C(=O)C[S@](C)=O | 0.0 |

C9H16N2O4 (±3 kJ/mol)

| isomer | ΔH relative to the lowest isomer listed (kJ/mol) |
| --- | --- |
| CO[C@H]1C[C@]2(C)O[C@]12C[C@H](CN)[N+](=O)[O-] | 600.5 |
| O=[N+]([O-])[C@H]1C[C@H]2CCC[C@@H](O)N[C@H]2CO1 | 427.7 |
| CC(C)(C)[C@H](C[N+](=O)[O-])C(=O)NCC=O | 360.4 |
| COC(=O)[C@H]1C[C@@](CN)(NC(C)=O)CO1 | 118.2 |
| CCC[C@H](OC(C)=O)C(=O)NCC(N)=O | 0.0 |

C13H13NO3 (±1.1 kJ/mol)

| isomer | ΔH relative to the lowest isomer listed (kJ/mol) |
| --- | --- |
| C#CCCC(=O)O/N=C\c1ccc(OC)cc1 | 7.2 |
| C#CCCC(=O)O/N=C/c1ccc(OC)cc1 | 0.0 |